Computed conformers of COC(CCC#N)(OC)OC(F)(F)F (gas phase, atoms numbered as in the SMILES, hydrogens last, ±0.1 kcal/mol):

conformer: shape | ΔE (kcal/mol)
1: C1-O2-C3-C4 -57°; O2-C3-C4-C5 -170°; C3-C4-C5-C6 -177°; O2-C3-O8-C9 55°; O2-C3-O10-C11 37° | 0.00
2: C1-O2-C3-C4 175°; O2-C3-C4-C5 176°; C3-C4-C5-C6 -83°; O2-C3-O8-C9 -50°; O2-C3-O10-C11 69° | 1.00
3: C1-O2-C3-C4 60°; O2-C3-C4-C5 176°; C3-C4-C5-C6 81°; O2-C3-O8-C9 -55°; O2-C3-O10-C11 -34° | 1.31
4: C1-O2-C3-C4 59°; O2-C3-C4-C5 57°; C3-C4-C5-C6 -177°; O2-C3-O8-C9 26°; O2-C3-O10-C11 -70° | 1.54
5: C1-O2-C3-C4 -173°; O2-C3-C4-C5 -33°; C3-C4-C5-C6 177°; O2-C3-O8-C9 -178°; O2-C3-O10-C11 69° | 1.72